Calculated vibrations (isolated molecules, harmonic)

C#Cc1ccnc(CN)c1, C8H8N2:

Frequencies (harmonic, cm-1): 58, 117, 129, 175, 236, 254, 354, 436, 454, 467, 528, 577, 612, 643, 658, 743, 747, 846, 860, 914, 932, 987, 1004, 1009, 1084, 1126, 1167, 1181, 1246, 1280, 1298, 1334, 1420, 1434, 1502, 1510, 1594, 1643, 1664, 2169, 3023, 3072, 3175, 3215, 3224, 3462, 3511, 3601
Zero-point energy: 89.6 kcal/mol
Entropy at 298.15 K (vibrations below 60 cm^-1 counted as 60): 394.9 J/(mol K)
Rotational constants (GHz): 2.218, 0.974, 0.684

C=CCOc1cccc(N(C)C)c1, C11H15NO:

Frequencies (harmonic, cm-1): 41, 60, 68, 101, 133, 170, 192, 204, 233, 244, 277, 300, 363, 428, 465, 498, 546, 551, 574, 637, 648, 696, 743, 761, 845, 849, 897, 946, 951, 972, 990, 1013, 1014, 1047, 1053, 1086, 1122, 1134, 1150, 1160, 1189, 1199, 1254, 1272, 1291, 1321, 1340, 1354, 1387, 1420, 1449, 1453, 1481, 1492, 1498, 1503, 1512, 1521, 1535, 1543, 1626, 1663, 1702, 2981, 2990, 2995, 3029, 3090, 3092, 3133, 3142, 3157, 3170, 3187, 3228, 3228, 3232, 3258
Zero-point energy: 150.2 kcal/mol
Entropy at 298.15 K (vibrations below 60 cm^-1 counted as 60): 478.8 J/(mol K)
Rotational constants (GHz): 1.690, 0.396, 0.323

O=C(CC#Cc1cc2ccsc2nn1)c1c[nH]nn1, C12H7N5OS:

Frequencies (harmonic, cm-1): 12, 17, 22, 58, 78, 99, 134, 168, 194, 202, 274, 295, 331, 355, 385, 454, 457, 492, 502, 511, 537, 563, 604, 615, 648, 689, 695, 730, 735, 765, 791, 802, 838, 845, 909, 925, 926, 938, 968, 979, 1030, 1038, 1088, 1094, 1123, 1140, 1157, 1199, 1218, 1257, 1272, 1313, 1330, 1344, 1365, 1389, 1436, 1446, 1494, 1496, 1565, 1588, 1618, 1761, 2321, 3049, 3083, 3203, 3223, 3245, 3299, 3662
Zero-point energy: 110.6 kcal/mol
Entropy at 298.15 K (vibrations below 60 cm^-1 counted as 60): 535.2 J/(mol K)
Rotational constants (GHz): 1.610, 0.097, 0.092